Computed conformers (isolated molecules, atoms numbered as in the SMILES, hydrogens last, from a machine-learned potential, ±0.4 kJ/mol)

N#C[C@H]1C[C@H]2OCC[C@]2(NC(=O)CNc2ccc(C(=O)O)cc2)N1:

conformer	shape	relative energy (kJ/mol)
1	C8-C9-N10-C11 -84°; C9-N10-C11-O12 -4°; N10-C11-C13-N14 -22°; C11-C13-N14-C15 -77°; C13-N14-C15-C16 -169°; hydrogen bond N24-H···O12 2.24 Å	0.0
2	C8-C9-N10-C11 -84°; C9-N10-C11-O12 3°; N10-C11-C13-N14 34°; C11-C13-N14-C15 -168°; C13-N14-C15-C16 -162°; hydrogen bond N14-H···N1 2.28 Å; hydrogen bond N24-H···O12 2.27 Å	8.2
3	C8-C9-N10-C11 -87°; C9-N10-C11-O12 2°; N10-C11-C13-N14 -162°; C11-C13-N14-C15 -167°; C13-N14-C15-C16 -17°; hydrogen bond N24-H···O12 2.24 Å	11.6
4	C8-C9-N10-C11 -87°; C9-N10-C11-O12 1°; N10-C11-C13-N14 -163°; C11-C13-N14-C15 -166°; C13-N14-C15-C16 165°; hydrogen bond N24-H···O12 2.23 Å	11.6
5	C8-C9-N10-C11 -85°; C9-N10-C11-O12 0°; N10-C11-C13-N14 -147°; C11-C13-N14-C15 62°; C13-N14-C15-C16 -159°; hydrogen bond N24-H···O12 2.23 Å	13.1

N#C[C@H]1C[C@@H]2OCC[C@@]2(NC(=O)CNc2ccc(C(=O)O)cc2)N1:

conformer	shape	relative energy (kJ/mol)
1	C8-C9-N10-C11 91°; C9-N10-C11-O12 0°; N10-C11-C13-N14 -18°; C11-C13-N14-C15 -75°; C13-N14-C15-C16 10°; hydrogen bond N24-H···O12 2.21 Å	0.0
2	C8-C9-N10-C11 81°; C9-N10-C11-O12 10°; N10-C11-C13-N14 -164°; C11-C13-N14-C15 -164°; C13-N14-C15-C16 -18°; hydrogen bond N24-H···O12 2.26 Å	11.2
3	C8-C9-N10-C11 77°; C9-N10-C11-O12 12°; N10-C11-C13-N14 134°; C11-C13-N14-C15 -60°; C13-N14-C15-C16 -30°; hydrogen bond N24-H···O12 2.30 Å	13.9
4	C8-C9-N10-C11 78°; C9-N10-C11-O12 11°; N10-C11-C13-N14 125°; C11-C13-N14-C15 -63°; C13-N14-C15-C16 146°; hydrogen bond N24-H···O12 2.28 Å	13.9
5	C8-C9-N10-C11 82°; C9-N10-C11-O12 8°; N10-C11-C13-N14 -21°; C11-C13-N14-C15 170°; C13-N14-C15-C16 -17°; hydrogen bond N24-H···O12 2.25 Å	17.8

N#C[C@H]1C[C@@H]2S[C@H](C(N)=O)C[C@H]2C[C@]1(Br)CN:

conformer	shape	relative energy (kJ/mol)
1	S6-C7-C8-N9 -3°; C7-C8-N9-H23 4°; C13-C14-C16-N17 -178°; C14-C16-N17-H32 170°; C2 on C3 axial; S6 on C5 equatorial; C11 on C12 equatorial; Br15 on C14 equatorial; C16 on C14 axial	0.0
2	S6-C7-C8-N9 76°; C7-C8-N9-H23 -15°; C13-C14-C16-N17 -177°; C14-C16-N17-H32 170°; C2 on C3 axial; S6 on C5 equatorial; C11 on C12 equatorial; Br15 on C14 equatorial; C16 on C14 axial	0.7
3	S6-C7-C8-N9 0°; C7-C8-N9-H23 2°; C13-C14-C16-N17 54°; C14-C16-N17-H32 54°; C2 on C3 axial; S6 on C5 equatorial; C11 on C12 equatorial; Br15 on C14 equatorial; C16 on C14 axial	6.2
4	S6-C7-C8-N9 75°; C7-C8-N9-H23 -15°; C13-C14-C16-N17 53°; C14-C16-N17-H32 -69°; C2 on C3 axial; S6 on C5 equatorial; C11 on C12 equatorial; Br15 on C14 equatorial; C16 on C14 axial	6.7
5	S6-C7-C8-N9 76°; C7-C8-N9-H23 -169°; C13-C14-C16-N17 179°; C14-C16-N17-H32 -52°; C2 on C3 axial; S6 on C5 equatorial; C11 on C12 equatorial; Br15 on C14 equatorial; C16 on C14 axial	8.4

N#C[C@H]1C[C@@H]2S[C@H](C(N)=O)C[C@@H]2C[C@@]1(Br)CN:

conformer	shape	relative energy (kJ/mol)
1	S6-C7-C8-N9 14°; C7-C8-N9-H23 -14°; C13-C14-C16-N17 -51°; C14-C16-N17-H32 -69°; C2 on C3 equatorial; S6 on C5 axial; C11 on C12 equatorial; Br15 on C14 equatorial; C16 on C14 axial	0.0
2	S6-C7-C8-N9 17°; C7-C8-N9-H23 -179°; C13-C14-C16-N17 -56°; C14-C16-N17-H32 -58°; C2 on C3 equatorial; S6 on C5 axial; C11 on C12 equatorial; Br15 on C14 equatorial; C16 on C14 axial	3.2
3	S6-C7-C8-N9 14°; C7-C8-N9-H23 -12°; C13-C14-C16-N17 -174°; C14-C16-N17-H32 -64°; C2 on C3 equatorial; S6 on C5 axial; C11 on C12 equatorial; Br15 on C14 equatorial; C16 on C14 axial	4.5
4	S6-C7-C8-N9 15°; C7-C8-N9-H23 -13°; C13-C14-C16-N17 171°; C14-C16-N17-H32 62°; C2 on C3 equatorial; S6 on C5 axial; C11 on C12 equatorial; Br15 on C14 equatorial; C16 on C14 axial	8.8

N#C[C@H]1C[C@@H]2S[C@@H](C(N)=O)C[C@H]2C[C@]1(Br)CN:

conformer	shape	relative energy (kJ/mol)
1	S6-C7-C8-N9 19°; C7-C8-N9-H23 179°; C13-C14-C16-N17 -67°; C14-C16-N17-H32 -96°	0.0
2	S6-C7-C8-N9 21°; C7-C8-N9-H23 -11°; C13-C14-C16-N17 52°; C14-C16-N17-H32 72°	4.6
3	S6-C7-C8-N9 -49°; C7-C8-N9-H23 173°; C13-C14-C16-N17 -67°; C14-C16-N17-H32 146°	7.4
4	S6-C7-C8-N9 22°; C7-C8-N9-H23 -11°; C13-C14-C16-N17 168°; C14-C16-N17-H32 -59°	8.1
5	S6-C7-C8-N9 -82°; C7-C8-N9-H23 169°; C13-C14-C16-N17 51°; C14-C16-N17-H32 -172°	11.1

N#C[C@H]1CC[C@H](C#N)OC1:

conformer	shape	relative energy (kJ/mol)
1	C2 on C3 equatorial; C7 on C6 equatorial	0.0
2	differs in other angles	18.1
3	differs in other angles	22.6